Computed reaction enthalpies from bond strengths (gas phase, 298.15 K, bond dissociation enthalpies in kcal/mol, from a machine-learned potential, ±0.6 kcal/mol)

C[Si](C)(C)N(Cc1ccccc1)C(=O)O + Cl → C[Si](C)(CCl)N(Cc1ccccc1)C(=O)O + [H][H]
Broken: C-H in C[Si](C)(C)N(Cc1ccccc1)C(=O)O 101.5, Cl-H in Cl 103.0
Formed: C-Cl in C[Si](C)(CCl)N(Cc1ccccc1)C(=O)O 81.9, H-H in [H][H] 104.1
ΔH = 204.5 - 186.0 = 18.5 kcal/mol